Bond lengths and angles of C[S@@](=O)/C=C\CC(=O)O (calculated, isolated molecules, atoms numbered as in the SMILES, hydrogens last)

| bond | length (Å) |
| --- | --- |
| C1-S2 | 1.796 |
| S2=O3 | 1.494 |
| S2-C4 | 1.769 |
| C4=C5 | 1.335 |
| C5-C6 | 1.504 |
| C6-C7 | 1.527 |
| C7=O8 | 1.201 |
| C7-O9 | 1.335 |
| C1-H10 | 1.088 |
| C1-H11 | 1.088 |
| C1-H12 | 1.087 |
| C4-H13 | 1.084 |
| C5-H14 | 1.083 |
| C6-H15 | 1.085 |
| C6-H16 | 1.086 |
| O9-H17 | 0.984 |

| angle | value (degrees) |
| --- | --- |
| C1-S2-O3 | 106.0 |
| C1-S2-C4 | 96.0 |
| O3-S2-C4 | 109.4 |
| S2-C4-C5 | 127.4 |
| C4-C5-C6 | 128.7 |
| C5-C6-C7 | 109.6 |
| C6-C7-O8 | 122.7 |
| C6-C7-O9 | 115.2 |
| O8-C7-O9 | 122.1 |